Computed electron affinities of radicals (gas phase, 298.15 K, from a machine-learned potential, ±0.5 kcal/mol)

radical: anion | electron affinity (kcal/mol)
COC1=C[N]C(S)=N1: COc1c[n-]c(S)n1 | 49.2
COc1c[nH]c([S])n1: COc1c[nH]c([S-])n1 | 51.1